## Conformers (calculated, isolated molecules, atoms numbered as in the SMILES, hydrogens last, ±0.1 kcal/mol)

### O=CC[C@@H](Cc1ccccc1)CC1CC1

conformer: shape, relative energy (kcal/mol)
1: O1-C2-C3-C4 -7°; C2-C3-C4-C5 163°; C3-C4-C5-C6 -62°; C4-C5-C6-C7 112°; C3-C4-C12-C13 172°, 0.00
2: O1-C2-C3-C4 -7°; C2-C3-C4-C5 169°; C3-C4-C5-C6 -63°; C4-C5-C6-C7 -69°; C3-C4-C12-C13 -56°, 0.02
3: O1-C2-C3-C4 -7°; C2-C3-C4-C5 162°; C3-C4-C5-C6 61°; C4-C5-C6-C7 87°; C3-C4-C12-C13 170°, 0.15
4: O1-C2-C3-C4 6°; C2-C3-C4-C5 72°; C3-C4-C5-C6 -172°; C4-C5-C6-C7 -106°; C3-C4-C12-C13 -61°, 0.19
5: O1-C2-C3-C4 2°; C2-C3-C4-C5 -61°; C3-C4-C5-C6 -52°; C4-C5-C6-C7 104°; C3-C4-C12-C13 169°, 0.23

### O=CC[C@@H](Cc1ccccc1)Cc1ccco1

1: O1-C2-C3-C4 1°; C2-C3-C4-C5 -63°; C3-C4-C5-C6 -53°; C4-C5-C6-C7 -70°; C3-C4-C12-C13 55°, 0.00
2: O1-C2-C3-C4 -1°; C2-C3-C4-C5 -61°; C3-C4-C5-C6 -54°; C4-C5-C6-C7 103°; C3-C4-C12-C13 172°, 0.54
3: O1-C2-C3-C4 -121°; C2-C3-C4-C5 64°; C3-C4-C5-C6 63°; C4-C5-C6-C7 95°; C3-C4-C12-C13 174°, 0.77
4: O1-C2-C3-C4 116°; C2-C3-C4-C5 171°; C3-C4-C5-C6 -169°; C4-C5-C6-C7 -103°; C3-C4-C12-C13 -58°, 1.07

### O=CC[C@@H](Cc1cccs1)C(=O)O

1: O1-C2-C3-C4 -3°; C2-C3-C4-C5 175°; C3-C4-C5-C6 -60°; C4-C5-C6-C7 113°; C3-C4-C11-O12 -28°, 0.00
2: O1-C2-C3-C4 -3°; C2-C3-C4-C5 174°; C3-C4-C5-C6 -64°; C4-C5-C6-C7 -69°; C3-C4-C11-O12 -27°, 0.43
3: O1-C2-C3-C4 -2°; C2-C3-C4-C5 -63°; C3-C4-C5-C6 -49°; C4-C5-C6-C7 109°; C3-C4-C11-O12 26°, 0.50
4: O1-C2-C3-C4 -6°; C2-C3-C4-C5 -67°; C3-C4-C5-C6 -53°; C4-C5-C6-C7 111°; C3-C4-C11-O12 -147°, 0.52
5: O1-C2-C3-C4 10°; C2-C3-C4-C5 66°; C3-C4-C5-C6 48°; C4-C5-C6-C7 77°; C3-C4-C11-O12 -136°, 0.60